Distorted molecules, calculated positions (Å) and forces (eV/Å, ±0.009). Atoms in the order of the SMILES, hydrogens last

## C[S@@](=O)[C@H]1CC[C@@H](S(C)(=O)=O)C1=O

Energy above the relaxed shape: 1.715 eV

atom x y z Fx Fy Fz
C1 1.625 -0.673 -1.942 -4.268 -1.579 -2.636
S2 2.460 -1.330 -0.635 -2.567 -2.562 2.208
O3 3.762 -0.773 -0.659 3.424 1.588 0.050
C4 1.528 -0.426 0.830 2.783 -1.153 -1.898
C5 1.689 1.025 0.624 -1.663 2.150 2.635
C6 0.225 1.501 0.219 1.258 -0.630 -1.606
C7 -0.744 0.472 0.860 3.531 -1.801 -7.712
S8 -2.128 0.335 -0.242 -0.639 0.191 -1.104
C9 -3.125 -0.806 0.535 -2.476 -1.165 -0.380
O10 -1.801 -0.240 -1.528 0.699 0.465 0.617
O11 -2.804 1.606 -0.209 0.353 -0.192 0.048
C12 0.146 -0.834 0.839 -2.141 1.053 1.643
O13 -0.317 -1.929 0.987 0.138 -0.897 -0.253
H14 0.473 -0.917 -1.905 1.944 0.208 0.411
H15 1.630 0.378 -2.006 0.690 1.239 -0.411
H16 1.894 -1.248 -2.872 0.337 1.027 0.838
H17 2.154 -0.804 1.624 -0.205 -0.420 0.361
H18 2.482 1.341 -0.046 0.005 -0.103 -0.077
H19 1.899 1.469 1.677 -0.084 -0.400 -1.800
H20 0.216 1.555 -0.946 -0.603 -0.355 2.079
H21 -0.013 2.459 0.581 -0.046 1.298 0.279
H22 -1.077 0.708 1.733 -1.880 1.431 5.463
H23 -3.434 -0.392 1.468 -0.171 0.203 0.758
H24 -2.731 -1.808 0.661 0.474 0.186 -0.121
H25 -4.058 -0.886 -0.107 1.108 0.219 0.610

## C=C[C@@H](C#N)C[C@H](C=C)C(=C)C

Energy above the relaxed shape: 5.190 eV

atom x y z Fx Fy Fz
C1 -1.634 2.576 -2.732 -13.113 4.527 -10.956
C2 -0.697 2.302 -2.100 15.185 -3.927 11.072
C3 -0.680 1.574 -0.625 -3.349 -5.360 -6.977
C4 -2.106 1.105 -0.396 5.349 2.297 -0.261
N5 -3.148 0.927 -0.013 -4.161 -1.102 1.057
C6 0.144 0.166 -0.786 5.073 8.602 5.657
C7 0.143 -0.540 0.547 2.313 -1.449 -1.293
C8 0.858 0.205 1.614 -5.935 -0.070 2.449
C9 0.184 0.574 2.745 3.675 1.117 -1.856
C10 0.989 -1.836 0.389 -7.169 0.444 6.047
C11 1.623 -2.132 -0.628 5.771 -4.935 -3.649
C12 0.598 -2.899 1.551 1.313 4.021 -1.940
H13 -2.708 2.216 -2.532 1.741 0.822 -0.020
H14 -1.544 3.231 -3.750 -0.239 -1.795 2.424
H15 0.474 2.507 -2.251 -2.841 0.076 -0.383
H16 -0.333 2.173 0.073 1.471 2.719 3.398
H17 -0.223 -0.319 -1.499 -3.079 -4.176 -5.942
H18 1.252 0.622 -1.127 -2.555 -1.658 0.968
H19 -0.883 -0.804 0.757 -0.204 -0.021 0.578
H20 1.800 0.463 1.470 4.217 0.952 -0.703
H21 -0.821 0.472 2.767 -2.999 -0.726 0.367
H22 0.615 1.300 3.421 0.210 -0.404 0.332
H23 1.839 -1.644 -1.528 0.038 1.118 -0.818
H24 2.253 -3.096 -0.488 -1.179 1.287 -0.793
H25 1.136 -3.748 1.401 1.760 -2.344 -0.127
H26 0.921 -2.309 2.367 0.115 -0.252 1.620
H27 -0.417 -3.161 1.630 -1.409 0.236 -0.253

## CSCCC(=O)OO

Energy above the relaxed shape: 0.277 eV

atom x y z Fx Fy Fz
C1 0.522 -0.009 1.957 2.221 1.884 1.928
S2 -0.134 1.636 1.529 0.147 -0.756 0.034
C3 0.221 1.626 -0.222 -0.277 0.848 -0.823
C4 -0.624 0.730 -1.115 -1.309 -0.759 0.427
C5 -0.192 -0.715 -1.002 -2.722 1.530 0.106
O6 0.907 -1.109 -1.120 2.828 -1.264 -0.279
O7 -1.232 -1.536 -0.743 -0.687 1.468 -0.062
O8 -0.817 -2.857 -0.647 1.865 -0.971 -0.198
H9 1.575 -0.117 1.596 -0.920 0.122 0.118
H10 0.588 -0.007 3.084 -0.231 -0.148 -1.195
H11 -0.066 -0.794 1.631 -1.227 -1.468 -0.613
H12 0.011 2.660 -0.543 0.327 -0.302 0.138
H13 1.263 1.391 -0.412 0.243 0.174 0.135
H14 -0.554 1.002 -2.170 0.262 0.059 0.115
H15 -1.699 0.787 -0.846 0.617 0.058 -0.094
H16 0.170 -2.726 -0.836 -1.138 -0.475 0.264

## C#CC[C@@H]1CN1C#C

Energy above the relaxed shape: 0.347 eV

atom x y z Fx Fy Fz
C1 1.621 1.044 -2.674 0.000 0.005 -0.006
C2 1.326 0.547 -1.617 -0.031 -0.004 0.015
C3 0.934 -0.068 -0.350 0.263 -0.269 0.069
C4 -0.458 -0.640 -0.443 1.587 -0.439 -0.287
C5 -1.528 0.203 -0.024 -5.307 -0.984 -2.729
N6 -1.210 -0.936 0.793 0.368 -0.217 0.903
C7 -0.633 -0.623 1.978 0.284 -0.249 0.294
C8 -0.144 -0.405 3.059 -0.042 -0.014 -0.066
H9 1.892 1.487 -3.600 -0.001 -0.002 0.002
H10 0.976 0.668 0.453 -0.001 -0.009 -0.009
H11 1.640 -0.859 -0.092 0.064 0.024 -0.012
H12 -0.595 -1.402 -1.197 -0.122 0.144 -0.062
H13 -2.574 0.043 -0.562 2.243 0.514 1.103
H14 -1.422 1.182 0.303 0.692 1.481 0.763
H15 0.269 -0.227 4.019 0.003 0.020 0.023

## C=C[C@@H](N)OC/C=C/Oc1ccccc1

Energy above the relaxed shape: 0.526 eV

atom x y z Fx Fy Fz
C1 4.370 0.832 -2.534 0.016 0.015 0.022
C2 3.642 1.042 -1.440 0.004 -0.009 -0.030
C3 2.194 0.674 -1.296 -0.028 -0.023 -0.047
N4 1.473 1.820 -0.800 0.019 0.037 0.012
O5 1.723 0.162 -2.537 0.055 0.032 0.029
C6 0.774 -0.885 -2.402 -0.061 -0.006 -0.009
C7 -0.531 -0.438 -1.825 0.103 -0.011 -0.068
C8 -0.972 -0.900 -0.658 -0.417 0.080 0.438
O9 -2.203 -0.564 -0.173 -0.139 0.087 1.994
C10 -2.345 -0.500 1.333 0.488 -0.577 -7.118
C11 -1.280 -0.149 2.029 1.741 0.687 2.473
C12 -1.498 -0.085 3.404 0.301 0.146 0.529
C13 -2.752 -0.360 3.934 0.054 0.021 -0.004
C14 -3.800 -0.700 3.082 -0.471 -0.101 0.328
C15 -3.595 -0.778 1.712 -1.803 -0.306 1.689
H16 3.939 0.360 -3.404 -0.009 -0.004 -0.004
H17 5.407 1.133 -2.573 -0.010 -0.002 0.004
H18 4.072 1.522 -0.571 0.004 0.004 0.008
H19 2.097 -0.117 -0.543 -0.004 -0.007 0.004
H20 1.569 2.589 -1.450 -0.006 -0.013 0.008
H21 0.489 1.605 -0.717 -0.009 -0.019 -0.017
H22 1.192 -1.691 -1.788 0.002 -0.006 0.005
H23 0.634 -1.271 -3.410 0.019 0.002 -0.014
H24 -1.125 0.279 -2.377 -0.005 0.003 -0.001
H25 -0.409 -1.604 -0.052 0.074 -0.021 -0.039
H26 -0.312 0.099 1.618 -0.177 -0.068 -0.177
H27 -0.683 0.195 4.055 -0.024 -0.002 0.057
H28 -2.915 -0.304 5.001 0.004 -0.004 -0.025
H29 -4.779 -0.914 3.486 0.004 0.011 0.060
H30 -4.392 -1.046 1.034 0.277 0.054 -0.106

## CC(=O)c1ccc(C(C)C)[nH]1

Energy above the relaxed shape: 9.725 eV

atom x y z Fx Fy Fz
C1 0.619 3.644 -1.864 -0.679 -6.531 -4.235
C2 0.448 2.673 -0.793 1.512 16.585 8.620
O3 0.467 3.295 0.486 -0.532 -1.870 -4.600
C4 0.513 1.452 -0.674 -2.157 -11.806 2.795
C5 0.270 0.591 -1.656 2.388 -5.170 0.159
C6 0.332 -0.819 -1.008 0.359 2.484 -14.758
C7 0.038 -0.594 0.123 -0.686 0.900 15.203
C8 0.032 -1.634 1.179 -4.057 -0.516 1.329
C9 -1.458 -1.493 2.235 2.833 7.928 -10.558
C10 0.053 -3.056 0.596 13.744 2.586 14.653
N11 0.273 0.683 0.547 0.311 1.920 -2.286
H12 -0.377 3.426 -2.388 1.408 0.434 -0.532
H13 0.659 4.644 -1.812 0.558 3.219 1.531
H14 1.516 3.160 -2.479 -1.954 1.440 0.557
H15 0.548 0.705 -2.638 0.040 0.620 -2.246
H16 0.160 -1.635 -1.615 0.106 -1.773 -0.703
H17 0.677 -1.383 1.975 1.604 -0.305 0.234
H18 -2.099 -1.612 1.378 -1.010 -0.221 -0.133
H19 -1.534 -0.433 2.396 0.024 -0.081 1.496
H20 -1.533 -2.247 2.735 -0.540 -7.655 6.764
H21 1.125 -3.346 0.306 -1.587 0.569 -0.220
H22 -0.547 -3.268 0.027 -11.352 -3.810 -10.745
H23 -0.019 -3.698 1.609 -0.308 0.848 -2.409
H24 0.080 1.098 1.435 -0.024 0.202 0.083

## CC(=O)C/C=C\Oc1ccccc1

Energy above the relaxed shape: 5.971 eV

atom x y z Fx Fy Fz
C1 -2.353 -2.386 -0.772 -0.052 -2.606 -6.234
C2 -3.129 -1.383 -1.633 14.769 3.314 6.446
O3 -4.189 -1.342 -1.830 -14.813 -0.785 -3.804
C4 -2.233 -0.042 -1.736 2.161 -1.154 -0.775
C5 -1.897 0.722 -0.419 -18.026 -0.148 -12.846
C6 -1.072 0.764 0.385 11.859 -2.607 7.364
O7 0.024 -0.174 0.083 0.766 4.612 2.754
C8 1.228 0.493 0.607 -0.211 -10.545 -2.160
C9 1.625 1.696 0.744 -3.587 7.150 -0.622
C10 2.866 2.053 1.128 0.063 0.082 0.046
C11 3.730 1.061 1.345 4.845 2.527 2.727
C12 3.451 -0.213 1.298 -2.610 -5.086 -1.919
C13 2.196 -0.557 0.773 0.088 0.317 1.151
H14 -1.761 -2.091 0.011 1.360 1.028 1.500
H15 -2.949 -3.233 -0.629 -1.350 -0.970 1.217
H16 -1.741 -2.914 -1.671 -0.212 1.325 2.112
H17 -2.498 0.582 -2.587 -0.996 0.561 0.610
H18 -1.346 -0.450 -2.173 1.309 -0.353 0.100
H19 -3.007 1.178 -0.287 2.857 0.003 0.648
H20 -1.123 1.357 1.227 0.704 0.657 1.914
H21 0.859 2.508 0.567 0.957 -0.750 0.194
H22 3.072 3.044 1.347 0.556 1.661 0.115
H23 4.706 1.219 1.821 -0.184 0.809 -0.475
H24 4.139 -1.025 1.532 0.010 0.496 -0.007
H25 1.948 -1.610 0.638 -0.263 0.460 -0.056

## C=CC/C=C/C=N

Energy above the relaxed shape: 1.053 eV

atom x y z Fx Fy Fz
C1 1.683 1.331 -1.817 0.031 0.002 0.037
C2 1.592 0.373 -0.897 -0.016 0.022 -0.035
C3 0.737 -0.847 -1.038 -0.008 -0.005 -0.028
C4 -0.360 -0.957 -0.021 -0.036 0.019 0.033
C5 -0.706 -0.010 0.858 0.050 0.116 0.027
C6 -1.794 -0.203 1.806 -0.443 -0.496 0.150
N7 -2.103 0.708 2.647 -3.463 -0.970 2.764
H8 2.318 2.194 -1.670 -0.012 -0.018 -0.004
H9 1.125 1.276 -2.743 -0.010 -0.005 -0.008
H10 2.157 0.462 0.023 0.011 0.005 0.011
H11 0.298 -0.877 -2.040 0.008 0.009 0.027
H12 1.362 -1.742 -0.961 0.000 -0.004 0.003
H13 -0.915 -1.891 -0.020 -0.002 -0.005 0.005
H14 -0.194 0.943 0.899 0.027 0.021 -0.022
H15 -2.317 -1.162 1.750 0.080 0.056 -0.047
H16 -3.119 0.314 3.398 3.782 1.252 -2.916